Conformers of C=C[C@H]1CNc2c1cc(C#N)c([N+](=O)[O-])c2OCCCCO (calculated, isolated molecules, atoms numbered as in the SMILES, hydrogens last, ±0.4 kJ/mol):

| conformer | shape | relative energy (kJ/mol) |
| --- | --- | --- |
| 1 | C1-C2-C3-C4 126°; C9-C12-N13-O14 -123°; C12-C16-O17-C18 -109°; C16-O17-C18-C19 -178°; O17-C18-C19-C20 58°; hydrogen bond N5-H···O22 2.05 Å | 0.00 |
| 2 | C1-C2-C3-C4 125°; C9-C12-N13-O14 -59°; C12-C16-O17-C18 106°; C16-O17-C18-C19 168°; O17-C18-C19-C20 -56°; hydrogen bond N5-H···O22 2.05 Å | 4.43 |
| 3 | C1-C2-C3-C4 125°; C9-C12-N13-O14 -59°; C12-C16-O17-C18 104°; C16-O17-C18-C19 -176°; O17-C18-C19-C20 65° | 10.87 |
| 4 | C1-C2-C3-C4 124°; C9-C12-N13-O14 122°; C12-C16-O17-C18 103°; C16-O17-C18-C19 -176°; O17-C18-C19-C20 -180° | 12.10 |
| 5 | C1-C2-C3-C4 126°; C9-C12-N13-O14 60°; C12-C16-O17-C18 -103°; C16-O17-C18-C19 178°; O17-C18-C19-C20 -64° | 14.29 |